Computed positions (Å), relaxed molecules. Atoms in the order of the SMILES, hydrogens last

{"atoms": ["C", "P", "C", "C", "C", "C", "C", "O", "H", "H", "H", "H", "H", "H", "H", "H", "H", "H", "H"],
 "positions": [[1.119, 2.265, -0.974], [1.154, 0.642, -0.111], [1.906, 1.194, 1.474], [-0.579, 0.569, 0.417], [-1.391, -0.49, 0.234], [-1.033, -1.738, -0.407], [-1.919, -2.732, -0.538], [-1.69, -3.935, -1.119], [0.631, 3.033, -0.374], [2.142, 2.578, -1.187], [0.591, 2.164, -1.922], [1.367, 2.041, 1.902], [2.942, 1.486, 1.298], [1.898, 0.371, 2.187], [-0.987, 1.444, 0.918], [-2.414, -0.422, 0.593], [-0.023, -1.853, -0.786], [-2.935, -2.657, -0.175], [-0.78, -3.961, -1.43]]}

SMILES: CP(C)/C=C\C=C\O

---

{"atoms": ["C", "C", "C", "C", "C", "C", "C", "Si", "N", "O", "C", "C", "H", "H", "H", "H", "H", "H", "H", "H", "H", "H", "H", "H", "H"],
 "positions": [[-0.178, -2.288, 3.148], [0.119, -1.39, 1.98], [0.611, -1.907, 0.784], [0.857, -1.078, -0.305], [0.604, 0.288, -0.227], [0.845, 1.171, -1.419], [-0.405, 1.902, -1.904], [-1.783, 0.738, -2.426], [1.824, 2.237, -1.007], [2.809, 2.274, -1.7], [0.123, 0.814, 0.971], [-0.112, -0.017, 2.059], [0.479, -3.155, 3.154], [-1.206, -2.65, 3.102], [-0.056, -1.757, 4.09], [0.811, -2.968, 0.704], [1.246, -1.498, -1.225], [1.306, 0.603, -2.23], [-0.773, 2.56, -1.113], [-0.145, 2.542, -2.752], [-2.876, 1.524, -3.031], [-1.262, -0.217, -3.426], [-2.31, -0.014, -1.273], [-0.055, 1.878, 1.06], [-0.475, 0.408, 2.985]]}

SMILES: Cc1ccc([C@@H](C[SiH3])N=O)cc1

---

{"atoms": ["O", "C", "C", "C", "C", "C", "C", "N", "C", "C", "C", "C", "C", "C", "S", "H", "H", "H", "H", "H", "H", "H", "H", "H", "H", "H"],
 "positions": [[0.878, 1.416, 2.083], [-0.375, 0.899, 1.66], [-0.335, 0.689, 0.177], [0.752, 0.877, -0.576], [0.816, 0.652, -2.025], [1.873, 1.184, -2.761], [1.925, 0.979, -4.134], [1.011, 0.288, -4.817], [0.004, -0.231, -4.106], [-0.136, -0.084, -2.734], [-0.728, -0.373, 2.378], [-1.697, -0.55, 3.328], [-1.742, -1.88, 3.83], [-0.802, -2.681, 3.246], [0.13, -1.835, 2.088], [0.912, 1.344, 3.039], [-1.172, 1.616, 1.889], [-1.269, 0.353, -0.258], [1.653, 1.242, -0.1], [2.649, 1.756, -2.27], [2.741, 1.392, -4.715], [-0.727, -0.8, -4.666], [-0.968, -0.556, -2.23], [-2.352, 0.246, 3.65], [-2.434, -2.223, 4.584], [-0.609, -3.723, 3.437]]}

SMILES: O[C@@H](/C=C/c1ccncc1)c1cccs1

---

{"atoms": ["C", "C", "C", "C", "C", "C", "O", "O", "C", "O", "C", "H", "H", "H", "H", "H", "H", "H", "H", "H", "H", "H", "H"],
 "positions": [[-3.959, -0.431, -0.789], [-2.696, 0.106, -0.292], [-1.655, 0.556, 0.119], [-0.376, 1.067, 0.601], [0.748, 0.028, 0.508], [0.408, -1.158, 1.423], [0.6, -1.139, 2.61], [0.885, -0.559, -0.754], [1.055, 0.358, -1.824], [1.892, 0.716, 0.912], [3.073, -0.074, 0.979], [-4.026, -0.321, -1.869], [-4.047, -1.49, -0.549], [-4.803, 0.09, -0.339], [-0.446, 1.363, 1.647], [-0.07, 1.948, 0.037], [-0.047, -2.019, 0.908], [1.82, 1.098, -1.59], [0.116, 0.859, -2.059], [1.37, -0.229, -2.682], [3.88, 0.615, 1.211], [3.271, -0.562, 0.025], [3.0, -0.823, 1.768]]}

SMILES: CC#CCC(C=O)(OC)OC

---

{"atoms": ["C", "Si", "C", "C", "C", "N", "C", "B", "O", "O", "H", "H", "H", "H", "H", "H", "H", "H", "H", "H", "H", "H", "H", "H", "H", "H"],
 "positions": [[1.061, 1.533, -0.542], [1.062, -0.269, -0.055], [1.599, -1.311, -1.509], [2.231, -0.532, 1.383], [-0.655, -0.879, 0.47], [-1.02, -0.376, 1.816], [-1.759, -0.493, -0.527], [-2.168, 1.039, -0.542], [-2.654, 1.567, -1.705], [-2.081, 1.827, 0.56], [2.075, 1.839, -0.806], [0.712, 2.174, 0.267], [0.425, 1.716, -1.409], [2.598, -1.024, -1.84], [1.623, -2.371, -1.254], [0.924, -1.184, -2.357], [2.199, -1.563, 1.742], [3.259, -0.322, 1.085], [1.997, 0.127, 2.221], [-0.572, -1.975, 0.481], [-0.275, -0.545, 2.479], [-1.83, -0.88, 2.164], [-1.484, -0.811, -1.536], [-2.668, -1.062, -0.291], [-2.908, 2.485, -1.582], [-1.695, 1.296, 1.283]]}

SMILES: C[Si](C)(C)[C@@H](N)CB(O)O

---

{"atoms": ["N", "C", "C", "C", "C", "N", "C", "N", "O", "H", "H", "H", "H", "H", "H", "H", "H", "H"],
 "positions": [[-2.799, -1.171, 1.702], [-2.921, -0.057, 0.78], [-1.68, 0.406, 0.074], [-0.456, -0.117, 0.219], [0.675, 0.411, -0.516], [1.846, -0.09, -0.383], [2.843, 0.557, -1.19], [4.047, -0.017, -0.983], [2.651, 1.484, -1.949], [-2.448, -1.991, 1.227], [-2.144, -0.954, 2.441], [-3.345, 0.792, 1.32], [-3.666, -0.317, 0.024], [-1.808, 1.24, -0.61], [-0.265, -0.949, 0.885], [0.51, 1.251, -1.193], [4.119, -0.794, -0.356], [4.842, 0.315, -1.492]]}

SMILES: NC/C=C/C=N/C(N)=O

---

{"atoms": ["O", "C", "C", "C", "O", "C", "O", "C", "C", "C", "C", "C", "Cl", "C", "C", "H", "H", "H", "H", "H", "H", "H", "H", "H", "H", "H"],
 "positions": [[0.568, -0.728, 2.093], [0.347, 0.267, 1.41], [1.345, 0.903, 0.568], [2.595, 0.414, 0.436], [3.477, 1.036, -0.352], [3.128, -0.82, 1.132], [4.465, -1.06, 0.691], [-1.047, 0.871, 1.373], [-1.762, 0.41, 0.128], [-2.129, -0.93, -0.006], [-2.759, -1.386, -1.156], [-3.023, -0.49, -2.184], [-3.811, -1.052, -3.62], [-2.667, 0.846, -2.078], [-2.037, 1.286, -0.919], [1.081, 1.792, 0.013], [4.295, 0.514, -0.298], [2.476, -1.668, 0.944], [3.139, -0.659, 2.207], [4.474, -1.853, 0.155], [-0.983, 1.959, 1.381], [-1.574, 0.537, 2.264], [-1.911, -1.622, 0.797], [-3.046, -2.422, -1.259], [-2.881, 1.528, -2.888], [-1.759, 2.328, -0.832]]}

SMILES: O=C(/C=C(/O)CO)Cc1ccc(Cl)cc1

---

{"atoms": ["C", "O", "C", "C", "O", "C", "P", "C", "C", "H", "H", "H", "H", "H", "H", "H", "H", "H", "H", "H"],
 "positions": [[-2.026, -1.732, 1.097], [-0.995, -1.391, 0.175], [0.05, -0.706, 0.776], [1.119, -1.412, 1.108], [2.072, -2.022, 1.396], [-0.034, 0.778, 0.95], [0.351, 1.84, -0.531], [-0.511, 0.926, -1.869], [2.064, 1.271, -0.856], [-2.818, -2.196, 0.518], [-1.655, -2.433, 1.846], [-2.414, -0.843, 1.598], [0.645, 1.109, 1.738], [-1.04, 1.034, 1.291], [-0.247, -0.131, -1.885], [-0.237, 1.383, -2.82], [-1.589, 1.019, -1.748], [2.127, 0.184, -0.934], [2.41, 1.711, -1.792], [2.727, 1.614, -0.061]]}

SMILES: COC(=C=O)CP(C)C